**Isomers, calculated (isolated molecules, 298.15 K)**

C7H12O2S (±0.8 kJ/mol)

{"isomer": "CC[C@H]1C(=O)OC[C@H]1SC", "enthalpy_above_the_lowest_of_these_kj_per_mol": 1}
{"isomer": "CC[C@H]1C(=O)OC[C@@H]1SC", "enthalpy_above_the_lowest_of_these_kj_per_mol": 0}

C3H3F3N2O2 (±0.8 kJ/mol)

{"isomer": "O=[N+]([O-])/C=N/CC(F)(F)F", "enthalpy_above_the_lowest_of_these_kj_per_mol": 3}
{"isomer": "O=[N+]([O-])/C=N\\CC(F)(F)F", "enthalpy_above_the_lowest_of_these_kj_per_mol": 0}

C14H23F2NO (±3 kJ/mol)

{"isomer": "CC(=O)[C@]1(CC2CCCC2)[C@H](C(F)F)[N@@]1C(C)C", "enthalpy_above_the_lowest_of_these_kj_per_mol": 87}
{"isomer": "O[C@H](C1CCCC1)[C@H]1C[C@@H](C(F)F)[C@@H]2CNC[C@H]12", "enthalpy_above_the_lowest_of_these_kj_per_mol": 0}

C8H10O3S2 (±2 kJ/mol)

{"isomer": "CS(=O)(=O)COc1cccc(S)c1", "enthalpy_above_the_lowest_of_these_kj_per_mol": 68}
{"isomer": "CSc1cc(OC(C)=O)c(SC)o1", "enthalpy_above_the_lowest_of_these_kj_per_mol": 61}
{"isomer": "COc1ccc(S(C)(=O)=O)cc1S", "enthalpy_above_the_lowest_of_these_kj_per_mol": 56}
{"isomer": "CS(=O)(=O)C[C@H](C=O)c1cccs1", "enthalpy_above_the_lowest_of_these_kj_per_mol": 55}
{"isomer": "CC(=O)OCSSCc1ccco1", "enthalpy_above_the_lowest_of_these_kj_per_mol": 15}
{"isomer": "CSCOC(=O)OCc1cccs1", "enthalpy_above_the_lowest_of_these_kj_per_mol": 0}